Tautomeric equilibria, calculated (isolated molecules, 298.15 K, from a machine-learned potential, ±3 kJ/mol)

tautomer A: tautomer B, ΔH (A to B) (kJ/mol), ΔG (A to B) (kJ/mol)
N#Cc1ccc(N(C(N)=O)C(=O)O)cc1: N#Cc1ccc(N(C(=N)O)C(=O)O)cc1, 72, 75